Conformers, calculated (isolated molecules, atoms numbered as in the SMILES, hydrogens last, ±0.004 eV)

C=C[C@@H](O/C=C/[C@@H]1CO1)[C@@H]1CO1:

conformer: shape | relative energy (eV)
- 1: C1-C2-C3-O4 2°; C2-C3-O4-C5 -158°; C3-O4-C5-C6 4°; C5-C6-C7-C8 -159°; C2-C3-C10-C11 133° | 0.000
- 2: C1-C2-C3-O4 3°; C2-C3-O4-C5 -163°; C3-O4-C5-C6 -161°; C5-C6-C7-C8 70°; C2-C3-C10-C11 142° | 0.019
- 3: C1-C2-C3-O4 120°; C2-C3-O4-C5 -71°; C3-O4-C5-C6 177°; C5-C6-C7-C8 71°; C2-C3-C10-C11 37° | 0.028
- 4: C1-C2-C3-O4 -138°; C2-C3-O4-C5 -161°; C3-O4-C5-C6 -159°; C5-C6-C7-C8 69°; C2-C3-C10-C11 148° | 0.043
- 5: C1-C2-C3-O4 135°; C2-C3-O4-C5 -164°; C3-O4-C5-C6 -161°; C5-C6-C7-C8 70°; C2-C3-C10-C11 146° | 0.053

C=C[C@@H](O/C=C/[C@H]1CO1)[C@@H]1CO1:

- 1: C1-C2-C3-O4 2°; C2-C3-O4-C5 -162°; C3-O4-C5-C6 -157°; C5-C6-C7-C8 158°; C2-C3-C10-C11 142° | 0.000
- 2: C1-C2-C3-O4 128°; C2-C3-O4-C5 -67°; C3-O4-C5-C6 -168°; C5-C6-C7-C8 157°; C2-C3-C10-C11 148° | 0.012
- 3: C1-C2-C3-O4 133°; C2-C3-O4-C5 -158°; C3-O4-C5-C6 -172°; C5-C6-C7-C8 -67°; C2-C3-C10-C11 -96° | 0.023
- 4: C1-C2-C3-O4 -3°; C2-C3-O4-C5 -84°; C3-O4-C5-C6 7°; C5-C6-C7-C8 36°; C2-C3-C10-C11 141° | 0.028
- 5: C1-C2-C3-O4 135°; C2-C3-O4-C5 -77°; C3-O4-C5-C6 1°; C5-C6-C7-C8 35°; C2-C3-C10-C11 39° | 0.037

C=C[C@@H](O/C=C/[C@H]1CO1)[C@H]1CO1:

- 1: C1-C2-C3-O4 124°; C2-C3-O4-C5 -161°; C3-O4-C5-C6 -6°; C5-C6-C7-C8 157°; C2-C3-C10-C11 73° | 0.000
- 2: C1-C2-C3-O4 -1°; C2-C3-O4-C5 -165°; C3-O4-C5-C6 -164°; C5-C6-C7-C8 -67°; C2-C3-C10-C11 88° | 0.033
- 3: C1-C2-C3-O4 125°; C2-C3-O4-C5 -163°; C3-O4-C5-C6 -5°; C5-C6-C7-C8 -73°; C2-C3-C10-C11 72° | 0.037
- 4: C1-C2-C3-O4 -1°; C2-C3-O4-C5 -84°; C3-O4-C5-C6 9°; C5-C6-C7-C8 35°; C2-C3-C10-C11 -28° | 0.061
- 5: C1-C2-C3-O4 5°; C2-C3-O4-C5 -154°; C3-O4-C5-C6 -3°; C5-C6-C7-C8 -73°; C2-C3-C10-C11 -21° | 0.062

C=C[C@@H](O/C=C/[C@H]1CO1)SC:

- 1: C1-C2-C3-O4 -6°; C2-C3-O4-C5 -168°; C3-O4-C5-C6 -166°; C5-C6-C7-C8 -71°; C2-C3-S10-C11 -62° | 0.000
- 2: C1-C2-C3-O4 -6°; C2-C3-O4-C5 -170°; C3-O4-C5-C6 -163°; C5-C6-C7-C8 34°; C2-C3-S10-C11 -65° | 0.051
- 3: C1-C2-C3-O4 7°; C2-C3-O4-C5 69°; C3-O4-C5-C6 -179°; C5-C6-C7-C8 -71°; C2-C3-S10-C11 174° | 0.061
- 4: C1-C2-C3-O4 7°; C2-C3-O4-C5 70°; C3-O4-C5-C6 176°; C5-C6-C7-C8 33°; C2-C3-S10-C11 174° | 0.078
- 5: C1-C2-C3-O4 120°; C2-C3-O4-C5 63°; C3-O4-C5-C6 -174°; C5-C6-C7-C8 -75°; C2-C3-S10-C11 179° | 0.092

C=C[C@@H](O/C=C\[C@@H]1CO1)SC:

- 1: C1-C2-C3-O4 6°; C2-C3-O4-C5 68°; C3-O4-C5-C6 -170°; C5-C6-C7-C8 -152°; C2-C3-S10-C11 173° | 0.000
- 2: C1-C2-C3-O4 -7°; C2-C3-O4-C5 -169°; C3-O4-C5-C6 174°; C5-C6-C7-C8 -53°; C2-C3-S10-C11 -62° | 0.030
- 3: C1-C2-C3-O4 -12°; C2-C3-O4-C5 -76°; C3-O4-C5-C6 159°; C5-C6-C7-C8 29°; C2-C3-S10-C11 -59° | 0.057
- 4: C1-C2-C3-O4 133°; C2-C3-O4-C5 -167°; C3-O4-C5-C6 -170°; C5-C6-C7-C8 -147°; C2-C3-S10-C11 73° | 0.057

C=C[C@@H](O/C=C\[C@H]1CO1)SC:

- 1: C1-C2-C3-O4 -6°; C2-C3-O4-C5 -169°; C3-O4-C5-C6 -176°; C5-C6-C7-C8 151°; C2-C3-S10-C11 -63° | 0.000
- 2: C1-C2-C3-O4 7°; C2-C3-O4-C5 70°; C3-O4-C5-C6 174°; C5-C6-C7-C8 153°; C2-C3-S10-C11 174° | 0.038
- 3: C1-C2-C3-O4 -137°; C2-C3-O4-C5 65°; C3-O4-C5-C6 166°; C5-C6-C7-C8 151°; C2-C3-S10-C11 177° | 0.057
- 4: C1-C2-C3-O4 133°; C2-C3-O4-C5 -167°; C3-O4-C5-C6 165°; C5-C6-C7-C8 149°; C2-C3-S10-C11 73° | 0.095
- 5: C1-C2-C3-O4 123°; C2-C3-O4-C5 -74°; C3-O4-C5-C6 167°; C5-C6-C7-C8 148°; C2-C3-S10-C11 178° | 0.096